Geometry (calculated, isolated molecules, Å, at the energy minimum):

19
C6H9NO3
C 2.0224 1.0960 -0.0782
H 0.3814 -3.9375 -0.0736
C 1.0737 0.7422 0.9793
H 0.9836 1.5921 1.6558
H -0.3309 1.7896 -1.1953
O 0.2847 -2.2282 1.4127
C -0.2387 -0.8491 -0.4991
H -0.9232 2.4161 0.3537
H -0.9350 0.1202 1.2705
C -0.9224 1.5445 -0.3077
H 0.4937 -0.7075 -1.2977
H -2.6213 1.8805 -1.2033
H 1.4783 -0.0922 1.5487
C 0.0988 -2.1193 0.2270
H -1.2025 -0.9941 -0.9869
N 2.7391 1.3666 -0.9445
O -2.2474 1.1830 -0.6637
O 0.1675 -3.1668 -0.6144
C -0.3018 0.3637 0.4164
SMILES: N#CC[C@@H](CO)CC(=O)O

20
C6H8F3NO2
H -1.4001 -0.9891 1.0082
F 2.5644 -0.8107 -2.4653
H 0.9791 1.9048 1.3333
C -2.7024 0.6029 0.6893
C 1.3819 -1.4163 -2.3079
C 0.0953 1.2755 1.4708
H -0.4719 1.4548 -0.5683
C 0.8546 -0.1960 -0.3773
C -1.5589 -0.2042 0.2696
H -1.7915 -0.6728 -0.6846
O 0.3658 0.2194 2.3821
F 1.6193 -2.5476 -1.6350
H 1.7678 0.3951 -0.4396
F 0.9140 -1.7327 -3.5006
N -3.5778 1.2771 1.0297
H 1.0262 -1.0618 0.2597
H -0.7238 1.9031 1.8276
H 0.4637 0.5854 3.2615
O 0.4844 -0.6342 -1.6972
C -0.2901 0.6474 0.1439
SMILES: N#CC[C@@H](CO)COC(F)(F)F

26
C11H12ClNO
H 1.7156 4.3633 -0.0470
H 0.2723 -3.3690 -2.4083
C 0.1975 -1.1385 0.1666
H -0.9148 2.5995 -0.8077
H 1.0357 1.1456 -1.1647
C 0.6915 1.3221 -0.1426
H 2.0110 -0.1429 0.6987
H -1.3102 -1.1096 1.6924
C -1.3938 1.8608 1.0819
C -0.0668 -2.8668 -1.5146
H 1.1307 2.7196 1.4279
H 1.5290 -1.4461 -1.4913
H -1.3439 0.8859 -0.7535
H 0.6398 0.2498 1.7249
O 1.3203 3.5903 -0.4513
C -1.6687 -2.6826 0.2849
Cl -2.0934 -4.6501 -1.5163
H -2.5627 -3.0386 0.7748
C -0.9571 -1.6014 0.7950
C 0.9383 0.0607 0.6915
N -1.8173 1.9826 2.1512
H 2.5419 2.1969 0.4888
C 0.6308 -1.7863 -0.9911
C -1.2162 -3.3049 -0.8691
C -0.7978 1.6775 -0.2416
C 1.4882 2.4822 0.4207
SMILES: N#CC[C@@H](CO)Cc1ccc(Cl)cc1

21
C6H12N2O
H 1.5290 2.4704 -0.4170
H 1.7308 1.3435 0.7457
H 0.6578 -2.3718 0.8219
H -2.8023 0.9265 0.7989
H -0.5342 0.2878 1.5689
C -1.9987 0.7317 0.0901
H -1.5296 1.6857 -0.1477
C 0.1552 -0.5914 -0.2700
O 1.8294 -0.7734 1.4416
C -0.9604 -0.2104 0.7010
H -1.4545 -1.1205 1.0464
C -2.5877 0.1800 -1.1308
H 2.4453 -1.3629 1.8783
H 1.8950 -1.8443 -0.3344
C 1.1677 -1.4982 0.4054
N 1.0885 1.6859 0.0434
H -0.2798 -1.1867 -1.0793
H 0.1410 1.0294 -1.6806
N -3.0189 -0.2846 -2.0982
C 0.8166 0.6251 -0.9247
H 1.7097 0.2784 -1.4589
SMILES: N#CCC[C@@H](CN)CO

28
C11H12N2O3
H -1.8547 2.1221 0.8335
H -0.6006 -0.9433 -3.5750
C 0.1026 1.2161 -0.9232
N 2.4724 -0.3123 -3.2466
C 1.4441 -0.9370 1.9099
C -0.4808 2.5585 -0.4702
C 0.1545 0.2270 0.2154
H -0.4658 3.2491 -1.3127
H -0.6220 1.4425 -2.9254
C 0.2760 -1.5374 2.3498
O 1.4310 -2.6705 3.9900
H -1.6994 0.5227 -1.8955
C -0.9498 -1.2918 1.7523
N 0.3385 -2.4717 3.4806
H 2.2756 0.4134 0.4756
H -1.9517 -0.2202 0.2020
H -0.1562 -1.4195 -1.9423
C 1.3514 -0.4762 -3.0148
O -1.8334 2.4747 -0.0580
C -0.6506 0.6843 -2.1415
H 1.1335 1.4222 -1.2267
H 0.1426 2.9790 0.3223
C 1.3711 -0.0552 0.8398
C -0.0661 -0.6235 -2.6818
H 2.3794 -1.1646 2.3961
O -0.7069 -2.9915 3.8424
H -1.8332 -1.7874 2.1227
C -1.0015 -0.4095 0.6813
SMILES: N#CCC[C@@H](CO)c1ccc([N+](=O)[O-])cc1

25
C10H12N2O
C -2.6369 3.1947 1.3252
C -0.5593 1.9565 1.7217
C 0.3924 1.0444 1.2963
C 1.3544 -0.5892 -0.3414
C -0.7892 0.7343 -0.7731
H 2.4188 -1.4057 -2.0015
H 1.9542 -2.5939 0.1396
H 1.2346 0.8205 1.9389
N -0.1219 -2.5253 0.0774
H -2.5888 1.8861 -0.9958
H 0.0675 -2.1223 -1.7985
H 2.3160 -0.1846 -0.0092
C 0.2940 0.4178 0.0494
C 1.4994 -0.8296 -1.8448
H 1.6225 0.1272 -2.3546
C -1.6419 2.2570 0.8918
H -0.8880 -1.9548 0.4152
H -0.2098 -3.4301 0.5188
H 1.2607 -1.7113 1.4996
N -3.4401 3.9501 1.6796
C 1.1598 -1.9034 0.4268
O 0.4026 -1.4849 -2.4493
H -0.4703 2.4413 2.6829
H -0.8795 0.2584 -1.7386
C -1.7514 1.6466 -0.3565
SMILES: N#Cc1ccc([C@@H](CN)CO)cc1